# Conformers of C=C(/C=C\Cl)B(O)O, computed (gas phase, atoms numbered as in the SMILES, hydrogens last, machine-learned potential, ±0.1 kcal/mol)

conformer,shape,ΔE (kcal/mol)
1,C1-C2-C3-C4 142°; C1-C2-B6-O7 150°; C2-B6-O7-H13 8°; C2-B6-O8-H14 175°,0.00
2,C1-C2-C3-C4 -51°; C1-C2-B6-O7 -9°; C2-B6-O7-H13 178°; C2-B6-O8-H14 -4°,1.13
3,C1-C2-C3-C4 -35°; C1-C2-B6-O7 7°; C2-B6-O7-H13 -180°; C2-B6-O8-H14 179°,3.23

14
C=C(/C=C\Cl)B(O)O conformer 1, 0.00 kcal/mol
C -1.488 -1.133 -0.536
C -0.492 -0.344 -0.100
C -0.129 -0.387 1.325
C 1.096 -0.308 1.851
Cl 2.541 -0.183 0.915
B 0.124 0.700 -1.101
O 0.664 1.889 -0.710
O 0.024 0.447 -2.434
H -2.016 -1.808 0.128
H -1.783 -1.123 -1.576
H -0.930 -0.534 2.042
H 1.281 -0.365 2.912
H 0.743 1.973 0.241
H 0.366 1.176 -2.956

14
C=C(/C=C\Cl)B(O)O conformer 2, 1.13 kcal/mol
C -1.248 0.420 1.083
C -0.150 0.180 0.349
C 0.034 0.780 -0.984
C -0.811 0.782 -2.017
Cl -2.373 0.052 -2.011
B 0.977 -0.752 0.912
O 0.922 -1.150 2.211
O 2.022 -1.190 0.147
H -2.044 1.063 0.733
H -1.354 -0.026 2.062
H 0.987 1.262 -1.182
H -0.566 1.242 -2.962
H 1.644 -1.742 2.430
H 1.959 -0.921 -0.770

14
C=C(/C=C\Cl)B(O)O conformer 3, 3.23 kcal/mol
C 1.103 0.947 -0.821
C 0.148 0.234 -0.196
C -0.347 0.549 1.150
C 0.302 1.042 2.209
Cl 1.976 1.463 2.260
B -0.524 -0.960 -0.952
O -0.024 -1.324 -2.170
O -1.590 -1.570 -0.351
H 1.416 0.667 -1.818
H 1.568 1.813 -0.375
H -1.382 0.294 1.345
H -0.189 1.191 3.157
H -0.474 -2.054 -2.595
H -1.983 -2.291 -0.843